## Reaction enthalpies from bond strengths (computed, gas phase, 298.15 K, bond dissociation enthalpies in kcal/mol, ±0.5 kcal/mol)

COC(CP(C)C)=NCCC#N + Cl → N#CCCCl + COC(=N)CP(C)C
Broken: C-N in COC(CP(C)C)=NCCC#N 82.3, Cl-H in Cl 103.0
Formed: C-Cl in N#CCCCl 84.0, N-H in COC(=N)CP(C)C 98.2
ΔH = 185.3 - 182.2 = 3.1 kcal/mol

COCC=CC=CCC(=O)O + F → COCF + C=CC=CCC(=O)O
Broken: C-C in COCC=CC=CCC(=O)O 98.1, F-H in F 136.3
Formed: C-F in COCF 115.9, C-H in C=CC=CCC(=O)O 111.8
ΔH = 234.4 - 227.7 = 6.7 kcal/mol

CC(=O)C(=O)CC(=O)O + O → O=C(O)CC(=O)O + CC=O
Broken: C-C in CC(=O)C(=O)CC(=O)O 75.3, O-H in O 118.6
Formed: C-O in O=C(O)CC(=O)O 109.6, C-H in CC=O 89.1
ΔH = 193.9 - 198.7 = -4.8 kcal/mol

C#CC(Br)(Oc1nn[nH]n1)[Si](C)(C)c1nnno1 + [H][H] → C#C + C[Si](C)(c1nnno1)C(Br)Oc1nn[nH]n1
Broken: C-C in C#CC(Br)(Oc1nn[nH]n1)[Si](C)(C)c1nnno1 113.9, H-H in [H][H] 104.1
Formed: C-H in C#C 133.2, C-H in C[Si](C)(c1nnno1)C(Br)Oc1nn[nH]n1 94.0
ΔH = 218.0 - 227.2 = -9.2 kcal/mol

CC(C)(C)CCN=O + CCl → CCN=O + CC(C)(C)CCl
Broken: C-C in CC(C)(C)CCN=O 59.8, C-Cl in CCl 83.6
Formed: C-C in CCN=O 61.2, C-Cl in CC(C)(C)CCl 86.1
ΔH = 143.4 - 147.3 = -3.9 kcal/mol